## Calculated reaction enthalpies from bond strengths (gas phase, 298.15 K, bond dissociation enthalpies in kcal/mol, ±0.6 kcal/mol)

CC(C)c1cnc(N(C)C)cn1 + C → CN(C)c1cnc(C(C)(C)C)cn1 + [H][H]
Broken: C-H in CC(C)c1cnc(N(C)C)cn1 86.0, C-H in C 104.7
Formed: C-C in CN(C)c1cnc(C(C)(C)C)cn1 75.6, H-H in [H][H] 104.1
ΔH = 190.7 - 179.7 = 11.0 kcal/mol

N#CN1CC(c2ccccc2)CC1=O + ClCl → N#CN1C(=O)CC(c2ccccc2)C1Cl + Cl
Broken: C-H in N#CN1CC(c2ccccc2)CC1=O 95.7, Cl-Cl in ClCl 57.8
Formed: C-Cl in N#CN1C(=O)CC(c2ccccc2)C1Cl 80.5, H-Cl in Cl 103.0
ΔH = 153.5 - 183.5 = -30.0 kcal/mol